**Enthalpies of isomers (computed, gas phase, 298.15 K)**

C5H7ClO3 (±0.19 kcal/mol)

isomer: relative enthalpy (kcal/mol)
COCC(=O)/C=C(/O)Cl: 12.1
COCC(=O)/C=C(\O)Cl: 0.0

C6H11NO2 (±0.4 kcal/mol)

CN(C)[C@@H]1COC(=O)C1: 12.7
CC[C@@H]1N[C@H]1CC(=O)O: 14.5
CO[C@@H]1N[C@@H]1CC(C)=O: 42.2
CC(C)[C@@H]1N[C@H]1C(=O)O: 11.8
CC[C@@H]1N[C@H]1C(=O)OC: 23.6
CC[C@@H]1COC(=O)[C@H]1N: 0.0
CC(=O)C[C@@H]1N[C@H]1CO: 34.2
CC(=O)[C@@H]1O[C@@H]1N(C)C: 43.8
CC(=O)C[C@@H]1O[C@H]1CN: 34.7
COC[C@@H]1N[C@@H]1C(C)=O: 44.3
CC(=O)CN1CCCO1: 52.7
CN(C)[C@@H]1O[C@H]1[C@@H]1CO1: 73.0

C2H6OSSi (±0.15 kcal/mol)

[SiH3][C@@H]1O[C@H]1S: 0.0
[SiH3][C@@H]1O[C@@H]1S: 0.4

C12H19N3O2 (±0.3 kcal/mol)

C[C@@H]1N(/C=C/c2ccoc2)CNC[C@]1(O)CN: 0.0
C[C@@H]1N(/C=C\c2ccoc2)CNC[C@@]1(O)CN: 1.4
C[C@@H]1N(/C=C/c2ccoc2)CNC[C@@]1(O)CN: 0.6
C[C@@H]1N(/C=C\c2ccoc2)CNC[C@]1(O)CN: 1.2